Electron affinities of radicals, computed (isolated molecules, 298.15 K, ±0.5 kcal/mol)

radical: anion; electron affinity (kcal/mol)
CC[C](Br)S(C)(=O)=O: CC[C-](Br)S(C)(=O)=O; 52.5
[CH2]S(=O)(=O)C(Br)CC: [CH2-]S(=O)(=O)C(Br)CC; 59.8